**Conformers (calculated, gas phase, atoms numbered as in the SMILES, hydrogens last, machine-learned potential, ±0.4 kJ/mol)**

**O=C(Nc1nnc2c(n1)SCC2)[C@@H]1O[C@@H](O)[C@@H]1Cl**

conformer,shape,ΔE (kJ/mol)
1,O1-C2-N3-C4 170°; C2-N3-C4-N5 7°; O1-C2-C13-O14 7°; O14-C15-O16-H26 -87°,0.0
2,O1-C2-N3-C4 168°; C2-N3-C4-N5 -171°; O1-C2-C13-O14 8°; O14-C15-O16-H26 -89°,1.8
3,O1-C2-N3-C4 169°; C2-N3-C4-N5 -174°; O1-C2-C13-O14 8°; O14-C15-O16-H26 -89°,1.9
4,O1-C2-N3-C4 -2°; C2-N3-C4-N5 -174°; O1-C2-C13-O14 -176°; O14-C15-O16-H26 -78°; hydrogen bond N3-H···O14 2.12 Å,6.7
5,O1-C2-N3-C4 -1°; C2-N3-C4-N5 169°; O1-C2-C13-O14 -173°; O14-C15-O16-H26 -81°; hydrogen bond N3-H···O14 2.12 Å,6.9

**O=C(Nc1nnc2c(n1)SCC2)[C@@H]1O[C@@H](O)[C@H]1Cl**

conformer,shape,ΔE (kJ/mol)
1,O1-C2-N3-C4 3°; C2-N3-C4-N5 167°; O1-C2-C13-O14 172°; O14-C15-O16-H26 69°; hydrogen bond N3-H···O14 2.12 Å,0.0
2,O1-C2-N3-C4 179°; C2-N3-C4-N5 159°; O1-C2-C13-O14 119°; O14-C15-O16-H26 69°,0.5
3,O1-C2-N3-C4 169°; C2-N3-C4-N5 172°; O1-C2-C13-O14 15°; O14-C15-O16-H26 65°,0.7
4,O1-C2-N3-C4 177°; C2-N3-C4-N5 -23°; O1-C2-C13-O14 119°; O14-C15-O16-H26 68°,1.9
5,O1-C2-N3-C4 3°; C2-N3-C4-N5 -13°; O1-C2-C13-O14 171°; O14-C15-O16-H26 69°; hydrogen bond N3-H···O14 2.11 Å,3.6